**Enthalpies of isomers of C6H9NO2S, computed (gas phase, 298.15 K, ±0.8 kJ/mol)**

{"isomer": "CS[C@](O)(C#N)C[C@H]1CO1", "relative_enthalpy_kj_per_mol": 0.0}
{"isomer": "CS[C@](O)(C#N)C[C@@H]1CO1", "relative_enthalpy_kj_per_mol": 1.0}